## Conformers, computed (gas phase, atoms numbered as in the SMILES, hydrogens last, from a machine-learned potential, ±0.4 kJ/mol)

### C=C(C)C(C)(OC)OC

| conformer | shape | energy above the lowest (kJ/mol) |
| --- | --- | --- |
| 1 | C1-C2-C4-C5 118°; C2-C4-O6-C7 60°; C2-C4-O8-C9 179° | 0.0 |
| 2 | C1-C2-C4-C5 87°; C2-C4-O6-C7 -176°; C2-C4-O8-C9 -67° | 3.0 |
| 3 | C1-C2-C4-C5 -136°; C2-C4-O6-C7 -79°; C2-C4-O8-C9 -66° | 12.3 |
| 4 | C1-C2-C4-C5 -2°; C2-C4-O6-C7 -178°; C2-C4-O8-C9 -67° | 14.1 |

### C=C(C)C(CB(O)O)(OC)OC

| conformer | shape | energy above the lowest (kJ/mol) |
| --- | --- | --- |
| 1 | C1-C2-C4-C5 -119°; C2-C4-C5-B6 -73°; C4-C5-B6-O7 145°; C5-B6-O7-H20 176°; C5-B6-O8-H21 7°; hydrogen bond O8-H···O9 1.91 Å | 0.0 |
| 2 | C1-C2-C4-C5 -6°; C2-C4-C5-B6 -67°; C4-C5-B6-O7 -27°; C5-B6-O7-H20 5°; C5-B6-O8-H21 178°; hydrogen bond O7-H···O11 1.93 Å | 8.8 |
| 3 | C1-C2-C4-C5 -116°; C2-C4-C5-B6 -71°; C4-C5-B6-O7 143°; C5-B6-O7-H20 -3°; C5-B6-O8-H21 7°; hydrogen bond O8-H···O9 1.92 Å | 10.4 |

### C=C(C)C(CC(F)F)(OC)OC

| conformer | shape | energy above the lowest (kJ/mol) |
| --- | --- | --- |
| 1 | C1-C2-C4-C5 122°; C2-C4-C5-C6 -63°; C4-C5-C6-F7 -160°; C2-C4-O9-C10 -178°; C2-C4-O11-C12 58° | 0.0 |
| 2 | C1-C2-C4-C5 -100°; C2-C4-C5-C6 54°; C4-C5-C6-F7 -87°; C2-C4-O9-C10 174°; C2-C4-O11-C12 71° | 6.3 |
| 3 | C1-C2-C4-C5 141°; C2-C4-C5-C6 174°; C4-C5-C6-F7 83°; C2-C4-O9-C10 66°; C2-C4-O11-C12 72° | 14.1 |
| 4 | C1-C2-C4-C5 -118°; C2-C4-C5-C6 -97°; C4-C5-C6-F7 158°; C2-C4-O9-C10 177°; C2-C4-O11-C12 -60° | 14.5 |

### C=C(C)C(CCC#N)(OC)OC

| conformer | shape | energy above the lowest (kJ/mol) |
| --- | --- | --- |
| 1 | C1-C2-C4-C5 -120°; C2-C4-C5-C6 62°; C4-C5-C6-C7 177°; C2-C4-O9-C10 -59°; C2-C4-O11-C12 179° | 0.0 |
| 2 | C1-C2-C4-C5 -116°; C2-C4-C5-C6 63°; C4-C5-C6-C7 -85°; C2-C4-O9-C10 -59°; C2-C4-O11-C12 179° | 3.3 |
| 3 | C1-C2-C4-C5 95°; C2-C4-C5-C6 -64°; C4-C5-C6-C7 -177°; C2-C4-O9-C10 -69°; C2-C4-O11-C12 -176° | 5.8 |
| 4 | C1-C2-C4-C5 72°; C2-C4-C5-C6 65°; C4-C5-C6-C7 -79°; C2-C4-O9-C10 -60°; C2-C4-O11-C12 179° | 11.7 |
| 5 | C1-C2-C4-C5 -107°; C2-C4-C5-C6 -145°; C4-C5-C6-C7 -178°; C2-C4-O9-C10 -177°; C2-C4-O11-C12 -63° | 13.5 |

### C=C(C)C(CCc1ccccc1)(OC)OC

| conformer | shape | energy above the lowest (kJ/mol) |
| --- | --- | --- |
| 1 | C1-C2-C4-C5 -95°; C2-C4-C5-C6 61°; C4-C5-C6-C7 176°; C5-C6-C7-C8 -88°; C2-C4-O13-C14 176° | 0.0 |
| 2 | C1-C2-C4-C5 -67°; C2-C4-C5-C6 -60°; C4-C5-C6-C7 -84°; C5-C6-C7-C8 -73°; C2-C4-O13-C14 -177° | 2.7 |
| 3 | C1-C2-C4-C5 -63°; C2-C4-C5-C6 -66°; C4-C5-C6-C7 81°; C5-C6-C7-C8 59°; C2-C4-O13-C14 -179° | 5.4 |
| 4 | C1-C2-C4-C5 -100°; C2-C4-C5-C6 52°; C4-C5-C6-C7 66°; C5-C6-C7-C8 56°; C2-C4-O13-C14 175° | 7.7 |
| 5 | C1-C2-C4-C5 -139°; C2-C4-C5-C6 -178°; C4-C5-C6-C7 -177°; C5-C6-C7-C8 94°; C2-C4-O13-C14 -64° | 8.3 |

### C=C(C)C(COC(F)(F)F)(OC)OC

| conformer | shape | energy above the lowest (kJ/mol) |
| --- | --- | --- |
| 1 | C1-C2-C4-C5 122°; C2-C4-C5-O6 -63°; C4-C5-O6-C7 179°; C5-O6-C7-F8 -180°; C2-C4-O11-C12 60° | 0.0 |
| 2 | C1-C2-C4-C5 111°; C2-C4-C5-O6 171°; C4-C5-O6-C7 -176°; C5-O6-C7-F8 -180°; C2-C4-O11-C12 -178° | 10.3 |
| 3 | C1-C2-C4-C5 -105°; C2-C4-C5-O6 -58°; C4-C5-O6-C7 -170°; C5-O6-C7-F8 -178°; C2-C4-O11-C12 -61° | 10.9 |
| 4 | C1-C2-C4-C5 -91°; C2-C4-C5-O6 59°; C4-C5-O6-C7 180°; C5-O6-C7-F8 -180°; C2-C4-O11-C12 67° | 11.0 |
| 5 | C1-C2-C4-C5 -110°; C2-C4-C5-O6 -171°; C4-C5-O6-C7 88°; C5-O6-C7-F8 135°; C2-C4-O11-C12 -64° | 16.5 |